Calculated acidities (isolated molecules, 298.15 K, from a machine-learned potential, ±2 kJ/mol):

CCC(Cc1ccc([N+](=O)[O-])cc1)=NO:

| ion formed | atom | deprotonation enthalpy (kJ/mol) |
| --- | --- | --- |
| CCC(Cc1ccc([N+](=O)[O-])cc1)=N[O-] | O | 1462.5 |

CCCC(=NO)B(O)O:

| ion formed | atom | deprotonation enthalpy (kJ/mol) |
| --- | --- | --- |
| CCCC(=NO)B([O-])O | O | 1441.3 |
| CCCC(=N[O-])B(O)O | O | 1464.5 |

CN(C)CC(Cl)=NO:

| ion formed | atom | deprotonation enthalpy (kJ/mol) |
| --- | --- | --- |
| CN(C)CC(Cl)=N[O-] | O | 1468.6 |